Geometry and vibrations (calculated, isolated molecules, Å, at the energy minimum)

C#C[C@@H]1CN[C@@H]2[C@H](F)CC[C@]2(C(C)(C)C)NC1, C14H23FN2

Vibrational wavenumbers, cm⁻¹: 54, 76, 97, 127, 152, 161, 200, 208, 228, 242, 256, 285, 302, 311, 320, 341, 346, 368, 378, 401, 427, 440, 480, 494, 518, 525, 564, 580, 606, 641, 649, 658, 710, 717, 792, 815, 829, 841, 897, 920, 947, 953, 960, 966, 978, 986, 1020, 1033, 1036, 1060, 1072, 1087, 1095, 1123, 1143, 1150, 1192, 1205, 1216, 1242, 1244, 1261, 1272, 1275, 1285, 1302, 1319, 1328, 1343, 1349, 1365, 1378, 1393, 1400, 1401, 1409, 1412, 1430, 1486, 1488, 1491, 1493, 1499, 1500, 1503, 1504, 1510, 1520, 1530, 1540, 2167, 2983, 2990, 3024, 3032, 3034, 3039, 3044, 3072, 3080, 3094, 3100, 3103, 3107, 3111, 3114, 3115, 3122, 3128, 3136, 3140, 3463, 3571, 3584
Zero-point energy: 223.0 kcal/mol
Entropy at 298.15 K (vibrations below 60 cm^-1 counted as 60): 528.4 J/(mol K)
Rotational constants (GHz): 0.678, 0.388, 0.311

40
C#C[C@@H]1CN[C@@H]2[C@H](F)CC[C@]2(C(C)(C)C)NC1
H -0.176 -1.043 -1.673
C -1.118 -2.441 0.498
C -1.678 -1.010 0.477
C 4.810 1.726 0.335
H 5.591 2.434 0.217
H -0.669 2.025 1.159
F -0.140 1.356 -3.201
N 1.421 0.311 -1.346
C 3.925 0.917 0.470
H 1.645 0.462 -2.317
C -2.767 -0.973 -0.600
H -2.897 0.180 1.850
H -0.528 -2.671 -0.389
C -2.350 -0.762 1.832
C -0.544 0.049 0.225
H -3.068 -1.560 2.029
H -3.221 0.014 -0.695
H -1.495 2.965 -1.299
H -2.172 1.493 0.452
H 0.224 2.645 -1.008
C 2.357 -0.602 -0.720
C -1.095 1.509 0.302
H -0.510 -2.638 1.381
N 0.427 -0.151 1.303
H 1.903 -1.587 -0.555
H -1.618 -0.743 2.635
C 1.644 0.640 1.340
H -1.948 -3.147 0.532
H 0.651 -1.129 1.407
C -0.754 1.039 -1.991
C 0.015 -0.051 -1.245
H 1.922 0.830 2.378
H 1.463 1.603 0.869
H -2.393 -1.281 -1.576
H -1.760 0.712 -2.241
C -0.771 2.201 -1.024
C 2.828 -0.036 0.629
H 3.187 -0.866 1.247
H -3.559 -1.667 -0.321
H 3.219 -0.751 -1.369

C#C[C@@H]1CN[C@@H]2C[C@@H](NO)CCN[C@H]2C1, C11H19N3O

Vibrational wavenumbers, cm⁻¹: 38, 84, 85, 126, 149, 177, 190, 236, 270, 271, 302, 320, 334, 340, 393, 406, 431, 444, 500, 547, 562, 579, 605, 641, 650, 701, 768, 784, 807, 834, 871, 878, 922, 928, 944, 960, 981, 1019, 1028, 1062, 1064, 1077, 1086, 1125, 1142, 1161, 1171, 1191, 1208, 1219, 1249, 1258, 1272, 1282, 1290, 1305, 1317, 1332, 1350, 1355, 1362, 1374, 1381, 1393, 1406, 1411, 1422, 1430, 1478, 1485, 1489, 1500, 1501, 1504, 1515, 1524, 2171, 2926, 2938, 2965, 3003, 3023, 3038, 3044, 3048, 3062, 3076, 3080, 3080, 3096, 3101, 3460, 3463, 3526, 3545, 3839
Zero-point energy: 189.1 kcal/mol
Entropy at 298.15 K (vibrations below 60 cm^-1 counted as 60): 489.3 J/(mol K)
Rotational constants (GHz): 1.313, 0.328, 0.304

34
C#C[C@@H]1CN[C@@H]2C[C@@H](NO)CCN[C@H]2C1
H 4.072 0.292 -3.621
H 3.910 0.135 0.566
H -0.383 1.453 2.056
H 1.846 1.053 1.390
C -1.079 1.615 1.223
C -2.158 0.508 1.229
H -0.015 2.659 -0.170
H -2.491 0.622 -0.878
N -3.530 -1.025 -0.079
H -1.393 -2.069 -0.176
H -5.205 -0.451 0.600
H 2.364 -1.481 1.359
C 3.779 0.200 -2.605
N -0.403 1.732 -0.068
C 0.629 0.742 -0.360
C 2.464 -1.410 0.265
O -4.694 -0.180 -0.164
N 1.194 -1.598 -0.417
C -1.173 -1.056 -0.532
H -1.090 -1.103 -1.620
H -1.555 2.578 1.402
H 0.777 0.727 -1.443
H -3.115 0.936 1.523
C 3.434 0.089 -1.455
H -1.919 -0.264 1.963
C 3.024 -0.021 -0.053
H 0.110 -0.683 1.144
C 1.974 1.041 0.304
H 2.326 2.028 -0.000
C -2.347 -0.155 -0.127
H 3.161 -2.178 -0.066
H 0.867 -2.545 -0.276
C 0.177 -0.658 0.043
H -3.558 -1.532 -0.959

C#C[C@@H]1CN[C@@H]2C[C@H](NO)CCN[C@@H]2C1, C11H19N3O

Vibrational wavenumbers, cm⁻¹: 37, 90, 102, 136, 142, 170, 196, 230, 256, 297, 307, 313, 328, 359, 387, 416, 446, 460, 499, 515, 544, 561, 622, 644, 651, 709, 755, 786, 815, 847, 863, 888, 915, 927, 954, 961, 998, 1003, 1016, 1038, 1067, 1096, 1111, 1126, 1137, 1163, 1184, 1194, 1198, 1206, 1252, 1268, 1284, 1291, 1298, 1308, 1320, 1328, 1338, 1345, 1361, 1363, 1380, 1397, 1407, 1414, 1415, 1427, 1478, 1485, 1493, 1499, 1503, 1512, 1516, 1518, 2171, 2950, 2970, 2979, 3024, 3036, 3042, 3043, 3050, 3063, 3083, 3084, 3094, 3099, 3104, 3462, 3470, 3530, 3538, 3842
Zero-point energy: 189.4 kcal/mol
Entropy at 298.15 K (vibrations below 60 cm^-1 counted as 60): 486.4 J/(mol K)
Rotational constants (GHz): 0.981, 0.391, 0.362

34
C#C[C@@H]1CN[C@@H]2C[C@H](NO)CCN[C@@H]2C1
H -0.527 2.623 -1.923
C 1.297 1.571 -1.604
N -0.080 -2.664 1.087
H -2.603 -0.204 0.517
N 1.267 1.839 -0.174
C -0.197 1.178 -4.759
C 1.235 -0.539 0.661
C -1.536 -0.288 2.247
O 0.800 -3.309 0.140
H -1.313 1.796 0.370
H -0.795 -2.242 0.501
C -0.178 1.390 -3.572
C -0.137 1.623 -2.131
H 1.235 -1.011 -0.322
H 2.209 1.945 0.179
H 0.375 -0.168 3.282
H -2.373 -0.885 2.602
H -2.018 0.646 -1.697
H -0.617 -0.410 -1.616
H 1.730 0.598 -1.868
N -1.631 -0.265 0.789
C -0.893 0.807 0.132
C 0.663 -1.552 1.682
H -1.653 0.716 2.677
H 0.548 1.232 1.639
C 0.557 0.836 0.621
C -0.219 -0.918 2.758
H 1.506 -2.017 2.195
C -0.977 0.592 -1.374
H -0.457 -1.693 3.486
H 0.819 -4.212 0.462
H -0.219 0.998 -5.805
H 2.285 -0.357 0.906
H 1.896 2.342 -2.086

C#C[C@@H]1CN[C@H]2C[C@@H](NO)CCN[C@H]2C1, C11H19N3O

Vibrational wavenumbers, cm⁻¹: 30, 64, 97, 133, 144, 178, 190, 230, 257, 277, 283, 306, 328, 364, 392, 430, 455, 463, 507, 526, 564, 574, 601, 627, 645, 648, 734, 782, 805, 824, 874, 889, 918, 944, 958, 971, 982, 1031, 1043, 1056, 1077, 1102, 1104, 1122, 1144, 1160, 1168, 1181, 1184, 1216, 1234, 1263, 1279, 1290, 1305, 1309, 1313, 1337, 1346, 1353, 1364, 1376, 1383, 1400, 1407, 1413, 1418, 1425, 1466, 1477, 1487, 1490, 1494, 1494, 1510, 1514, 2168, 2921, 2943, 2966, 2967, 3021, 3032, 3036, 3055, 3062, 3078, 3088, 3099, 3102, 3113, 3448, 3462, 3538, 3543, 3842
Zero-point energy: 189.0 kcal/mol
Entropy at 298.15 K (vibrations below 60 cm^-1 counted as 60): 491.1 J/(mol K)
Rotational constants (GHz): 1.462, 0.306, 0.271

34
C#C[C@@H]1CN[C@H]2C[C@@H](NO)CCN[C@H]2C1
H -5.245 2.730 0.208
H -1.604 0.502 -0.698
H -1.096 2.819 0.026
N 0.386 1.732 1.105
C -0.996 -0.001 0.070
H 1.566 -2.579 -2.232
H -0.689 3.443 1.626
C 2.065 -0.982 -0.901
C 0.395 0.690 0.073
C -1.970 1.689 1.659
H -1.833 -1.814 -0.150
H -1.991 1.859 2.736
H 1.202 2.317 0.993
H 2.125 -0.272 -1.731
C -0.288 -1.788 -1.478
H -1.027 -0.182 2.197
C -1.680 0.197 1.413
C 1.579 -0.235 0.338
H 4.738 -1.656 -1.977
H 0.537 1.144 -0.920
H 1.332 -0.932 1.141
H 1.242 -2.922 -0.533
H -0.814 -2.656 -1.874
H -0.400 -0.986 -2.222
O 3.935 -2.132 -1.758
C -0.828 2.529 1.051
N -0.901 -1.427 -0.200
C 1.179 -2.152 -1.307
C -4.313 2.433 0.621
N 3.447 -1.388 -0.622
H -2.610 -0.372 1.444
H 3.410 -2.092 0.112
C -3.261 2.097 1.105
H 2.406 0.387 0.686